**Calculated effects of one substituent (gas phase, 298.15 K, ±0.5 kcal/mol)**

**Bond dissociation enthalpy**

substituent: molecule | product | bond dissociation enthalpy (kcal/mol)
2-furyl: OCCSSCc1ccco1 | OCCSS[CH]c1ccco1 + [H] | 83.3
phenoxy: OCCSSCOc1ccccc1 | OCCSS[CH]Oc1ccccc1 + [H] | 91.6
phenyl: OCCSSCc1ccccc1 | OCCSS[CH]c1ccccc1 + [H] | 86.8
nitro: O=[N+]([O-])CSSCCO | O=[N+]([O-])[CH]SSCCO + [H] | 91.6
H: CSSCCO | [CH2]SSCCO + [H] | 95.4

substituent: molecule | product | bond dissociation enthalpy (kcal/mol)
acetamido: CSc1ccc(NC(C)=O)s1 | CSc1[c]cc(NC(C)=O)s1 + [H] | 115.9
acetyl: CSc1ccc(C(C)=O)s1 | CSc1[c]cc(C(C)=O)s1 + [H] | 116.2
aminomethyl: CSc1ccc(CN)s1 | CSc1[c]cc(CN)s1 + [H] | 115.8
ethynyl: C#Cc1ccc(SC)s1 | C#Cc1c[c]c(SC)s1 + [H] | 116.3
methylsulfonyl: CSc1ccc(S(C)(=O)=O)s1 | CSc1[c]cc(S(C)(=O)=O)s1 + [H] | 116.4

**Proton affinity**

substituent: molecule | product | proton affinity (kcal/mol)
methoxy: CON1CCN(Cc2ccccc2)CC1 | CO[NH+]1CCN(Cc2ccccc2)CC1 | 223.1
aminomethyl: NCN1CCN(Cc2ccccc2)CC1 | NC[NH+]1CCN(Cc2ccccc2)CC1 | 235.7
methyl: CN1CCN(Cc2ccccc2)CC1 | C[NH+]1CCN(Cc2ccccc2)CC1 | 231.7
cyano: N#CN1CCN(Cc2ccccc2)CC1 | N#C[NH+]1CCN(Cc2ccccc2)CC1 | 196.1
acetoxy: CC(=O)ON1CCN(Cc2ccccc2)CC1 | CC(=O)O[NH+]1CCN(Cc2ccccc2)CC1 | 225.8